Computed electron affinities of radicals (isolated molecules, 298.15 K, ±3 kJ/mol):

{"radical": "C=Cc1ccc2cccc([NH])c2c1", "anion": "C=Cc1ccc2cccc([NH-])c2c1", "electron_affinity_kj_per_mol": 184}
{"radical": "[CH2]C(=O)Nc1cccc2ccc(C=C)cc12", "anion": "C=Cc1ccc2cccc(NC([CH2-])=O)c2c1", "electron_affinity_kj_per_mol": 198}
{"radical": "[CH2]C(=O)Oc1cccc2ccc(C=C)cc12", "anion": "C=Cc1ccc2cccc(OC([CH2-])=O)c2c1", "electron_affinity_kj_per_mol": 223}
{"radical": "C=Cc1ccc2cccc([O])c2c1", "anion": "C=Cc1ccc2cccc([O-])c2c1", "electron_affinity_kj_per_mol": 232}
{"radical": "[CH2]S(=O)(=O)c1cccc2ccc(C=C)cc12", "anion": "C=Cc1ccc2cccc(S([CH2-])(=O)=O)c2c1", "electron_affinity_kj_per_mol": 242}
{"radical": "C=Cc1ccc2cccc([S])c2c1", "anion": "C=Cc1ccc2cccc([S-])c2c1", "electron_affinity_kj_per_mol": 245}
{"radical": "C=Cc1ccc2cccc([N]C(C)=O)c2c1", "anion": "C=Cc1ccc2cccc([N-]C(C)=O)c2c1", "electron_affinity_kj_per_mol": 264}